Conformers, calculated (isolated molecules, atoms numbered as in the SMILES, hydrogens last, machine-learned potential, ±0.1 kcal/mol)

C[Si](C)(C)O/N=C\[C@@H]1CC[C@@H]2CCNC[C@H](C(F)(F)F)[C@@H]21

conformer: shape | relative energy (kcal/mol)
1: C1-Si2-O5-N6 -178°; Si2-O5-N6-C7 -171°; N6-C7-C8-C9 -173°; C15-C16-C17-F18 173° | 0.00
2: C1-Si2-O5-N6 59°; Si2-O5-N6-C7 -171°; N6-C7-C8-C9 -118°; C15-C16-C17-F18 172° | 1.17
3: C1-Si2-O5-N6 -178°; Si2-O5-N6-C7 -170°; N6-C7-C8-C9 -174°; C15-C16-C17-F18 51° | 1.40
4: C1-Si2-O5-N6 -64°; Si2-O5-N6-C7 -175°; N6-C7-C8-C9 -150°; C15-C16-C17-F18 69° | 3.46

CS[C@@]1(OC(F)(F)F)CCCCNC1

1: C1-S2-C3-O4 47°; S2-C3-O4-C5 83°; C3-O4-C5-F6 75° | 0.00
2: C1-S2-C3-O4 61°; S2-C3-O4-C5 -168°; C3-O4-C5-F6 79° | 0.36
3: C1-S2-C3-O4 -66°; S2-C3-O4-C5 -80°; C3-O4-C5-F6 40° | 0.83
4: C1-S2-C3-O4 -101°; S2-C3-O4-C5 79°; C3-O4-C5-F6 -46° | 1.02
5: C1-S2-C3-O4 -51°; S2-C3-O4-C5 -155°; C3-O4-C5-F6 73° | 1.50

Cc1ccc(/C(O)=C/C(=O)CC(N)=O)cc1

1: C4-C5-C6-O7 168°; C5-C6-O7-H22 179°; C6-C8-C9-O10 -1°; C8-C9-C11-C12 123°; C9-C11-C12-N13 49°; hydrogen bond O7-H···O10 1.61 Å; hydrogen bond N13-H···O10 2.06 Å | 0.00
2: C4-C5-C6-O7 165°; C5-C6-O7-H22 179°; C6-C8-C9-O10 0°; C8-C9-C11-C12 118°; C9-C11-C12-N13 50°; hydrogen bond O7-H···O10 1.61 Å; hydrogen bond N13-H···O10 2.08 Å | 0.01
3: C4-C5-C6-O7 -16°; C5-C6-O7-H22 180°; C6-C8-C9-O10 0°; C8-C9-C11-C12 121°; C9-C11-C12-N13 48°; hydrogen bond O7-H···O10 1.62 Å; hydrogen bond N13-H···O10 2.06 Å | 0.02
4: C4-C5-C6-O7 -166°; C5-C6-O7-H22 -179°; C6-C8-C9-O10 -1°; C8-C9-C11-C12 122°; C9-C11-C12-N13 49°; hydrogen bond O7-H···O10 1.61 Å; hydrogen bond N13-H···O10 2.07 Å | 0.04
5: C4-C5-C6-O7 -165°; C5-C6-O7-H22 -179°; C6-C8-C9-O10 0°; C8-C9-C11-C12 124°; C9-C11-C12-N13 47°; hydrogen bond O7-H···O10 1.62 Å; hydrogen bond N13-H···O10 2.05 Å | 0.05

CC(=O)Oc1ccc2c(S(C)(=O)=O)c[nH]c2c1

1: C1-C2-O4-C5 179°; C2-O4-C5-C6 -127°; C8-C9-S10-C11 78° | 0.00
2: C1-C2-O4-C5 -179°; C2-O4-C5-C6 132°; C8-C9-S10-C11 77° | 0.12
3: C1-C2-O4-C5 -179°; C2-O4-C5-C6 67°; C8-C9-S10-C11 76° | 0.48
4: C1-C2-O4-C5 1°; C2-O4-C5-C6 87°; C8-C9-S10-C11 78° | 3.97

Cc1ncccc1NS(=O)(=O)c1oc(F)c(C)c1F

1: C6-C7-N8-S9 58°; C7-N8-S9-O10 165°; N8-S9-C12-O13 66° | 0.00
2: C6-C7-N8-S9 56°; C7-N8-S9-O10 165°; N8-S9-C12-O13 65° | 0.03
3: C6-C7-N8-S9 66°; C7-N8-S9-O10 -60°; N8-S9-C12-O13 -89° | 1.23
4: C6-C7-N8-S9 91°; C7-N8-S9-O10 -171°; N8-S9-C12-O13 -68° | 1.73

NC(=O)/C(=C/CCO)C1CC1

1: H12-N1-C2-O3 7°; N1-C2-C4-C5 -171°; C4-C5-C6-C7 118°; C5-C6-C7-O8 -62°; C6-C7-O8-H19 65° | 0.00
2: H12-N1-C2-O3 6°; N1-C2-C4-C5 -172°; C4-C5-C6-C7 116°; C5-C6-C7-O8 179°; C6-C7-O8-H19 -64° | 1.56
3: H12-N1-C2-O3 -168°; N1-C2-C4-C5 174°; C4-C5-C6-C7 131°; C5-C6-C7-O8 178°; C6-C7-O8-H19 179° | 1.62
4: H12-N1-C2-O3 169°; N1-C2-C4-C5 -173°; C4-C5-C6-C7 -115°; C5-C6-C7-O8 -63°; C6-C7-O8-H19 71° | 1.65
5: H12-N1-C2-O3 -167°; N1-C2-C4-C5 174°; C4-C5-C6-C7 137°; C5-C6-C7-O8 66°; C6-C7-O8-H19 -172° | 1.97